**Electron affinities of radicals, calculated (isolated molecules, 298.15 K, ±0.5 kcal/mol)**

radical	anion	electron affinity (kcal/mol)
CN(C)c1ccc([NH])cc1	CN(C)c1ccc([NH-])cc1	31.5
CC(C)CCC[CH]C(=O)O	CC(C)CCC[CH-]C(=O)O	40.1
CC(C)CCCCC([O])=O	CC(C)CCCCC(=O)[O-]	77.8
[CH2]C(=O)Nc1cccc2cccc(P(C)C)c12	[CH2-]C(=O)Nc1cccc2cccc(P(C)C)c12	46.1
CC(=O)[N]c1cccc2cccc(P(C)C)c12	CC(=O)[N-]c1cccc2cccc(P(C)C)c12	64.0
[C]#Cc1cncc(Cl)c1	[C-]#Cc1cncc(Cl)c1	84.0